Enthalpies of homolysis, calculated (isolated molecules, 298.15 K, machine-learned potential, ±1.9 kJ/mol)

**COCCCC(C)(C)C**

bond: radicals formed; enthalpy of homolysis (kJ/mol)
C-O: [CH3] + CC(C)(C)CCC[O]; 349.4
C-O: C[O] + [CH2]CCC(C)(C)C; 359.9
C-C: [CH2]OC + [CH2]CC(C)(C)C; 359.2
C-C: [CH2]COC + [CH2]C(C)(C)C; 374.9
C-C: [CH2]CCOC + C[C](C)C; 359.5
C-C: COCCC[C](C)C + [CH3]; 363.5
C-H: [CH2]OCCCC(C)(C)C + [H]; 402.0
C-H: CO[CH]CCC(C)(C)C + [H]; 398.7
C-H: COC[CH]CC(C)(C)C + [H]; 415.0
C-H: COCC[CH]C(C)(C)C + [H]; 416.5
C-H: [CH2]C(C)(C)CCCOC + [H]; 427.6

**COCCCC(C)=O**

C-O: [CH3] + CC(=O)CCC[O]; 348.5
C-O: C[O] + [CH2]CCC(C)=O; 363.2
C-C: [CH2]OC + [CH2]CC(C)=O; 365.7
C-C: [CH2]COC + [CH2]C(C)=O; 358.2
C-C: [CH2]CCOC + C[C]=O; 354.3
C-C: COCCC[C]=O + [CH3]; 354.1
C-H: [CH2]OCCCC(C)=O + [H]; 401.9
C-H: CO[CH]CCC(C)=O + [H]; 399.5
C-H: COC[CH]CC(C)=O + [H]; 422.7
C-H: COCC[CH]C(C)=O + [H]; 386.8
C-H: [CH2]C(=O)CCCOC + [H]; 403.5

**COCCCC(C)C**

C-O: [CH3] + CC(C)CCC[O]; 348.6
C-O: C[O] + [CH2]CCC(C)C; 359.7
C-C: [CH2]OC + [CH2]CC(C)C; 361.2
C-C: [CH2]COC + [CH2]C(C)C; 374.9
C-C: [CH2]CCOC + C[CH]C; 365.4
C-C: C[CH]CCCOC + [CH3]; 368.7
C-H: [CH2]OCCCC(C)C + [H]; 402.2
C-H: CO[CH]CCC(C)C + [H]; 398.1
C-H: COC[CH]CC(C)C + [H]; 416.2
C-H: COCC[CH]C(C)C + [H]; 416.1
C-H: COCCC[C](C)C + [H]; 405.0
C-H: [CH2]C(C)CCCOC + [H]; 425.2

**COCCCC(N)=O**

C-O: [CH3] + NC(=O)CCC[O]; 348.9
C-O: C[O] + [CH2]CCC(N)=O; 364.8
C-C: [CH2]OC + [CH2]CC(N)=O; 367.6
C-C: [CH2]COC + [CH2]C(N)=O; 368.8
C-C: [CH2]CCOC + N[C]=O; 370.5
C-N: COCCC[C]=O + [NH2]; 413.6
C-H: [CH2]OCCCC(N)=O + [H]; 402.2
C-H: CO[CH]CCC(N)=O + [H]; 400.2
C-H: COC[CH]CC(N)=O + [H]; 414.5
C-H: COCC[CH]C(N)=O + [H]; 397.4
N-H: COCCCC([NH])=O + [H]; 470.5

**COCCCC=O**

C-O: [CH3] + [O]CCCC=O; 349.2
C-O: C[O] + [CH2]CCC=O; 362.7
C-C: [CH2]OC + [CH2]CC=O; 364.7
C-C: [CH2]COC + [CH2]C=O; 352.5
C-C: [CH2]CCOC + [CH]=O; 354.0
C-H: [CH2]OCCCC=O + [H]; 402.5
C-H: CO[CH]CCC=O + [H]; 399.3
C-H: COC[CH]CC=O + [H]; 419.6
C-H: COCC[CH]C=O + [H]; 380.7
C-H: COCCC[C]=O + [H]; 373.7

**COCCCCCl**

C-O: [CH3] + [O]CCCCCl; 350.9
C-O: C[O] + [CH2]CCCCl; 361.0
C-C: [CH2]OC + [CH2]CCCl; 365.3
C-C: [CH2]COC + [CH2]CCl; 378.1
C-C: [CH2]CCOC + [CH2]Cl; 373.5
C-Cl: [CH2]CCCOC + [Cl]; 357.8
C-H: [CH2]OCCCCCl + [H]; 402.7
C-H: CO[CH]CCCCl + [H]; 396.9
C-H: COC[CH]CCCl + [H]; 419.1
C-H: COCC[CH]CCl + [H]; 411.4
C-H: COCCC[CH]Cl + [H]; 407.8

**COCCCF**

C-O: [CH3] + [O]CCCF; 351.4
C-O: C[O] + [CH2]CCF; 362.1
C-C: [CH2]OC + [CH2]CF; 368.5
C-C: [CH2]COC + [CH2]F; 390.1
C-F: [CH2]CCOC + [F]; 476.0
C-H: [CH2]OCCCF + [H]; 403.2
C-H: CO[CH]CCF + [H]; 399.4
C-H: COC[CH]CF + [H]; 425.7
C-H: COCC[CH]F + [H]; 418.8

**COCCCOC(C)=O**

C-O: [CH3] + CC(=O)OCCC[O]; 351.6
C-O: C[O] + [CH2]CCOC(C)=O; 362.2
C-C: [CH2]OC + [CH2]COC(C)=O; 368.6
C-C: [CH2]COC + [CH2]OC(C)=O; 379.4
C-O: [CH2]CCOC + CC([O])=O; 375.5
C-O: COCCC[O] + C[C]=O; 416.8
C-C: COCCCO[C]=O + [CH3]; 392.7
C-H: [CH2]OCCCOC(C)=O + [H]; 403.1
C-H: CO[CH]CCOC(C)=O + [H]; 399.2
C-H: COC[CH]COC(C)=O + [H]; 423.7
C-H: COCC[CH]OC(C)=O + [H]; 412.9
C-H: [CH2]C(=O)OCCCOC + [H]; 412.1